# Tautomers, calculated (isolated molecules, 298.15 K, ±1.7 kJ/mol)

tautomer A	tautomer B	ΔH (A to B) (kJ/mol)	ΔG (A to B) (kJ/mol)
ON=CN1CCCCC1	O=NCN1CCCCC1	87	89